Conformers of O=C(N[C@@H]1N[C@@H]2CCC[C@@H]2CO1)[C@H]1CCC[C@@H]2CNO[C@@H]2N1, computed (gas phase, atoms numbered as in the SMILES, hydrogens last, machine-learned potential, ±0.4 kJ/mol)

conformer: shape, energy above the lowest (kJ/mol)
1: O1-C2-N3-C4 11°; C2-N3-C4-N5 -148°; O1-C2-C13-C14 38°; N3 on C4 equatorial; C7 on C6 equatorial; C9 on C10 axial, 0.0
2: O1-C2-N3-C4 -17°; C2-N3-C4-N5 54°; O1-C2-C13-C14 -16°; N3 on C4 equatorial; C7 on C6 equatorial; C9 on C10 axial; hydrogen bond N5-H···O1 2.06 Å, 2.8
3: O1-C2-N3-C4 -9°; C2-N3-C4-N5 55°; O1-C2-C13-C14 87°; hydrogen bond N5-H···O1 2.10 Å, 4.0
4: O1-C2-N3-C4 9°; C2-N3-C4-N5 -108°; O1-C2-C13-C14 -129°; N3 on C4 equatorial; C7 on C6 equatorial; C9 on C10 axial; hydrogen bond N22-H···O1 2.08 Å, 4.9
5: O1-C2-N3-C4 -14°; C2-N3-C4-N5 58°; O1-C2-C13-C14 -17°; hydrogen bond N5-H···O1 2.12 Å, 7.3